Conformers (computed, isolated molecules, atoms numbered as in the SMILES, hydrogens last, from a machine-learned potential, ±0.1 kcal/mol):

CS(=O)(=O)[C@@]12CCSC[C@@H]1CCC[C@H]2C(=O)[C@@H]1CC[C@H](O)C1:

conformer: shape, relative energy (kcal/mol)
1: C1-S2-C5-C6 39°; C13-C14-C15-O16 -148°; C14-C15-C17-C18 -88°; C19-C20-O21-H46 -98°; S2 on C5 equatorial; C14 on C5 axial; C11 on C10 equatorial; S2 on C5 axial; C6 on C5 equatorial; C9 on C10 axial; C15 on C14 equatorial; hydrogen bond O21-H···O16 1.98 Å, 0.00
2: C1-S2-C5-C6 -152°; C13-C14-C15-O16 76°; C14-C15-C17-C18 -158°; C19-C20-O21-H46 -51°; S2 on C5 axial; C14 on C5 equatorial; C11 on C10 axial; S2 on C5 equatorial; C6 on C5 axial; C9 on C10 equatorial; C15 on C14 axial, 0.98
3: C1-S2-C5-C6 -152°; C13-C14-C15-O16 81°; C14-C15-C17-C18 128°; C19-C20-O21-H46 174°; S2 on C5 axial; C14 on C5 equatorial; C11 on C10 axial; S2 on C5 equatorial; C6 on C5 axial; C9 on C10 equatorial; C15 on C14 axial, 2.26
4: C1-S2-C5-C6 64°; C13-C14-C15-O16 -112°; C14-C15-C17-C18 -98°; C19-C20-O21-H46 -66°; S2 on C5 axial; C14 on C5 equatorial; C11 on C10 axial; S2 on C5 equatorial; C6 on C5 axial; C9 on C10 equatorial; C15 on C14 axial, 3.66
5: C1-S2-C5-C6 52°; C13-C14-C15-O16 60°; C14-C15-C17-C18 -177°; C19-C20-O21-H46 60°; S2 on C5 axial; C14 on C5 equatorial; C11 on C10 axial; S2 on C5 equatorial; C6 on C5 axial; C9 on C10 equatorial; C15 on C14 axial, 5.01

CS(=O)(=O)[C@@]12COCC[C@H]1CCOCS2:

1: C1-S2-C5-C6 41°; S2 on C5 axial; S15 on C5 equatorial; C11 on C10 equatorial, 0.00
2: C1-S2-C5-C6 151°; S2 on C5 axial; S15 on C5 equatorial; C11 on C10 equatorial, 2.07
3: C1-S2-C5-C6 52°, 2.92
4: C1-S2-C5-C6 -31°; S2 on C5 axial; S15 on C5 equatorial; C11 on C10 equatorial, 4.06
5: C1-S2-C5-C6 159°, 4.89

CS(=O)(=O)[C@@]12NCC[C@@H]1CC[C@@H]2/N=C/c1ccccn1:

1: C1-S2-C5-N6 47°; C11-C12-N13-C14 108°; N13-C14-C15-C16 -3°, 0.00
2: C1-S2-C5-N6 -52°; C11-C12-N13-C14 119°; N13-C14-C15-C16 -2°, 1.18
3: C1-S2-C5-N6 -51°; C11-C12-N13-C14 121°; N13-C14-C15-C16 -1°, 1.19
4: C1-S2-C5-N6 65°; C11-C12-N13-C14 8°; N13-C14-C15-C16 0°, 1.81
5: C1-S2-C5-N6 61°; C11-C12-N13-C14 98°; N13-C14-C15-C16 3°, 2.58

CS(=O)(=O)[C@@]12NCC[C@@H]1CC[C@@H]2/N=C\c1ccccn1:

1: C1-S2-C5-N6 60°; C11-C12-N13-C14 93°; N13-C14-C15-C16 162°; hydrogen bond N6-H···N13 2.18 Å, 0.00
2: C1-S2-C5-N6 60°; C11-C12-N13-C14 99°; N13-C14-C15-C16 154°; hydrogen bond N6-H···N13 2.19 Å, 0.05
3: C1-S2-C5-N6 59°; C11-C12-N13-C14 114°; N13-C14-C15-C16 -46°; hydrogen bond N6-H···N13 2.19 Å, 0.47
4: C1-S2-C5-N6 -52°; C11-C12-N13-C14 100°; N13-C14-C15-C16 153°; hydrogen bond N6-H···N13 2.21 Å, 1.17
5: C1-S2-C5-N6 -52°; C11-C12-N13-C14 106°; N13-C14-C15-C16 145°; hydrogen bond N6-H···N13 2.21 Å, 1.19

CS(=O)(=O)[C@@]12NCC[C@@H]1CC[C@H]2/N=C/c1ccccn1:

1: C1-S2-C5-N6 -172°; C11-C12-N13-C14 -122°; N13-C14-C15-C16 -3°, 0.00
2: C1-S2-C5-N6 63°; C11-C12-N13-C14 -122°; N13-C14-C15-C16 14°, 2.49
3: C1-S2-C5-N6 55°; C11-C12-N13-C14 -6°; N13-C14-C15-C16 3°, 2.57
4: C1-S2-C5-N6 -167°; C11-C12-N13-C14 -124°; N13-C14-C15-C16 -1°, 3.28
5: C1-S2-C5-N6 -172°; C11-C12-N13-C14 5°; N13-C14-C15-C16 12°, 4.76

CS(=O)(=O)[C@@]12OCCC[C@@]13CSCC[C@@H]3CN[C@@H]2Cl:

1: C1-S2-C5-O6 -31°; S2 on C5 equatorial; C18 on C5 axial; C11 on C10 axial; C15 on C10 equatorial; S2 on C5 axial; O6 on C5 equatorial; C9 on C10 axial; C11 on C10 equatorial; C14 on C15 equatorial; Cl19 on C18 axial; C9 on C10 axial; C5 on C10 equatorial; C16 on C15 equatorial, 0.00
2: C1-S2-C5-O6 63°, 2.38
3: C1-S2-C5-O6 -37°, 2.74
4: C1-S2-C5-O6 -178°, 3.97
5: C1-S2-C5-O6 54°, 4.82